Calculated conformers (isolated molecules, atoms numbered as in the SMILES, hydrogens last, machine-learned potential, ±0.4 kJ/mol)

**Oc1cc(CSc2ccccc2Cl)cc2nncnc12**

conformer  shape                                                                                                     energy above the lowest (kJ/mol)
1          H21-O1-C2-C3 -180°; C3-C4-C5-S6 71°; C4-C5-S6-C7 47°; C5-S6-C7-C8 -110°; hydrogen bond O1-H···N19 2.17 Å  0.0
2          H21-O1-C2-C3 -179°; C3-C4-C5-S6 81°; C4-C5-S6-C7 64°; C5-S6-C7-C8 82°; hydrogen bond O1-H···N19 2.16 Å    3.3
3          H21-O1-C2-C3 -179°; C3-C4-C5-S6 79°; C4-C5-S6-C7 65°; C5-S6-C7-C8 82°; hydrogen bond O1-H···N19 2.17 Å    3.3
4          H21-O1-C2-C3 180°; C3-C4-C5-S6 100°; C4-C5-S6-C7 -46°; C5-S6-C7-C8 110°; hydrogen bond O1-H···N19 2.17 Å  4.0
5          H21-O1-C2-C3 180°; C3-C4-C5-S6 97°; C4-C5-S6-C7 -52°; C5-S6-C7-C8 107°; hydrogen bond O1-H···N19 2.17 Å   4.4

**Oc1cc(Cc2ccccc2)sn1**

conformer  shape                                                  energy above the lowest (kJ/mol)
1          H14-O1-C2-C3 180°; C3-C4-C5-C6 -27°; C4-C5-C6-C7 102°  0.0
2          H14-O1-C2-C3 180°; C3-C4-C5-C6 98°; C4-C5-C6-C7 98°    2.0
3          H14-O1-C2-C3 1°; C3-C4-C5-C6 1°; C4-C5-C6-C7 -92°      16.4
4          H14-O1-C2-C3 0°; C3-C4-C5-C6 -60°; C4-C5-C6-C7 124°    18.3

**Oc1cc(Cl)[nH]c1Cl**

conformer  shape             energy above the lowest (kJ/mol)
1          H9-O1-C2-C3 178°  0.0
2          H9-O1-C2-C3 0°    6.2

11
Oc1cc(Cl)[nH]c1Cl conformer 1, 0.0 kJ/mol
O -0.5791 -1.7372 1.3806
C -0.2754 -0.7027 0.5586
C -1.2418 0.0932 -0.1132
C -0.5360 1.0199 -0.8343
Cl -1.0918 2.2636 -1.8568
N 0.8000 0.8345 -0.6411
C 0.9626 -0.2288 0.2192
Cl 2.4953 -0.7813 0.7145
H 0.2407 -2.1302 1.6926
H -2.3104 -0.0081 -0.0675
H 1.5359 1.3770 -1.0526

11
Oc1cc(Cl)[nH]c1Cl conformer 2, 6.2 kJ/mol
O -0.5063 -2.2169 -0.3222
C -0.2112 -0.9046 -0.1313
C 1.0628 -0.2696 -0.1539
C 0.8319 1.0592 0.0930
Cl 1.9278 2.3588 0.2014
N -0.5019 1.2633 0.2622
C -1.1512 0.0558 0.1260
Cl -2.8381 -0.0682 0.2792
H 0.3074 -2.6950 -0.4866
H 2.0219 -0.7247 -0.3273
H -0.9431 2.1418 0.4595

**Oc1cc(Cl)c(CN[C@@H]2CCCNC2)s1**

conformer  shape                                                                                            energy above the lowest (kJ/mol)
1          H16-O1-C2-C3 3°; C4-C6-C7-N8 70°; C6-C7-N8-C9 54°; C7-N8-C9-C10 -168°; N8 on C9 equatorial       0.0
2          H16-O1-C2-C3 175°; C4-C6-C7-N8 69°; C6-C7-N8-C9 53°; C7-N8-C9-C10 -169°; N8 on C9 equatorial     1.5
3          H16-O1-C2-C3 -171°; C4-C6-C7-N8 114°; C6-C7-N8-C9 -72°; C7-N8-C9-C10 -145°; N8 on C9 equatorial  4.8
4          H16-O1-C2-C3 0°; C4-C6-C7-N8 87°; C6-C7-N8-C9 171°; C7-N8-C9-C10 -166°; N8 on C9 equatorial      8.0
5          H16-O1-C2-C3 -2°; C4-C6-C7-N8 130°; C6-C7-N8-C9 -81°; C7-N8-C9-C10 73°; N8 on C9 equatorial      11.7

**Oc1cc(Cl)cc(C#CC2CCCC2)c1**

conformer  shape               energy above the lowest (kJ/mol)
1          H16-O1-C2-C3 180°   0.0
2          H16-O1-C2-C3 -179°  0.2
3          H16-O1-C2-C3 180°   0.3
4          H16-O1-C2-C3 0°     0.5
5          H16-O1-C2-C3 0°     0.7

**Oc1cc(F)c(C(F)(F)F)nn1**

conformer  shape                                energy above the lowest (kJ/mol)
1          H13-O1-C2-C3 180°; C4-C6-C7-F8 180°  0.0
2          H13-O1-C2-C3 0°; C4-C6-C7-F8 59°     25.9

14
Oc1cc(F)c(C(F)(F)F)nn1 conformer 1, 0.0 kJ/mol
O -3.1829 0.0223 -0.0865
C -1.8504 0.0560 0.0056
C -1.1023 -0.6788 -0.9217
C 0.2483 -0.5948 -0.7620
F 1.0667 -1.2453 -1.5749
C 0.7709 0.1901 0.2762
C 2.2627 0.3053 0.4775
F 2.5698 1.0861 1.4963
F 2.7996 -0.9000 0.6993
F 2.8451 0.8029 -0.6195
N -0.0084 0.8521 1.1073
N -1.3306 0.7885 0.9770
H -3.5231 0.5794 0.6252
H -1.5655 -1.2639 -1.6999

14
Oc1cc(F)c(C(F)(F)F)nn1 conformer 2, 25.9 kJ/mol
O 2.9060 -1.3065 -0.3332
C 1.7027 -0.7174 -0.2542
C 0.7872 -1.0274 0.7599
C -0.3962 -0.3490 0.7105
F -1.3336 -0.5659 1.6207
C -0.6047 0.5781 -0.3134
C -1.8988 1.3490 -0.4063
F -2.1027 2.0573 0.7105
F -1.9120 2.1815 -1.4297
F -2.9339 0.5109 -0.5370
N 0.3149 0.8113 -1.2324
N 1.4754 0.1678 -1.2136
H 3.0083 -1.9391 0.3817
H 0.9874 -1.7507 1.5367